Conformers (calculated, gas phase, atoms numbered as in the SMILES, hydrogens last, ±0.1 kcal/mol)

C=C(C)[C@@H]1C[C@H]1/C=C/C(C)(C)C:

conformer: shape, energy above the lowest (kcal/mol)
1: C1-C2-C4-C5 -20°; C5-C6-C7-C8 -147°; C7-C8-C9-C10 121°, 0.00
2: C1-C2-C4-C5 90°; C5-C6-C7-C8 -148°; C7-C8-C9-C10 -3°, 0.57
3: C1-C2-C4-C5 -21°; C5-C6-C7-C8 -18°; C7-C8-C9-C10 2°, 1.09
4: C1-C2-C4-C5 95°; C5-C6-C7-C8 38°; C7-C8-C9-C10 123°, 2.25

N#C/C=C(/O)CCN:

1: C3-C4-O5-H10 -170°; C3-C4-C6-C7 134°; C4-C6-C7-N8 66°; C6-C7-N8-H15 -166°; hydrogen bond O5-H···N8 1.80 Å, 0.00
2: C3-C4-O5-H10 -1°; C3-C4-C6-C7 101°; C4-C6-C7-N8 -65°; C6-C7-N8-H15 61°, 5.63
3: C3-C4-O5-H10 -4°; C3-C4-C6-C7 114°; C4-C6-C7-N8 -58°; C6-C7-N8-H15 179°, 5.93

16
N#C/C=C(/O)CCN conformer 1, 0.00 kcal/mol
N -0.596 2.929 2.399
C 0.157 2.421 1.676
C 1.074 1.804 0.786
C 0.830 0.589 0.257
O 1.735 0.045 -0.571
C -0.399 -0.222 0.550
C -1.032 -0.804 -0.711
N -0.115 -1.785 -1.314
H 1.986 2.327 0.543
H 1.326 -0.753 -0.975
H -1.120 0.394 1.083
H -0.121 -1.044 1.217
H -2.005 -1.231 -0.465
H -1.194 -0.009 -1.438
H -0.403 -2.018 -2.255
H -0.122 -2.645 -0.782

16
N#C/C=C(/O)CCN conformer 2, 5.63 kcal/mol
N -0.457 1.047 -2.939
C 0.021 1.279 -1.908
C 0.619 1.558 -0.650
C 0.175 0.972 0.478
O 0.740 1.201 1.685
C -0.926 -0.025 0.557
C -0.381 -1.460 0.686
N 0.363 -1.956 -0.458
H 1.443 2.258 -0.636
H 1.478 1.810 1.592
H -1.550 0.049 -0.333
H -1.537 0.212 1.430
H 0.258 -1.521 1.566
H -1.226 -2.126 0.858
H 1.180 -1.385 -0.631
H -0.200 -1.912 -1.297

16
N#C/C=C(/O)CCN conformer 3, 5.93 kcal/mol
N 1.202 1.994 -2.333
C 1.219 1.755 -1.198
C 1.242 1.454 0.190
C 0.248 0.756 0.767
O 0.261 0.416 2.074
C -0.977 0.265 0.075
C -1.023 -1.258 0.006
N 0.158 -1.757 -0.688
H 2.104 1.779 0.756
H 1.093 0.687 2.472
H -1.013 0.685 -0.929
H -1.849 0.627 0.622
H -1.018 -1.664 1.017
H -1.971 -1.546 -0.461
H 0.151 -2.766 -0.725
H 0.174 -1.426 -1.645

N#C/C=C(\O)CCN:

1: C3-C4-O5-H10 -170°; C3-C4-C6-C7 133°; C4-C6-C7-N8 66°; C6-C7-N8-H15 -166°; hydrogen bond O5-H···N8 1.82 Å, 0.00
2: C3-C4-O5-H10 -1°; C3-C4-C6-C7 -109°; C4-C6-C7-N8 66°; C6-C7-N8-H15 175°, 1.91
3: C3-C4-O5-H10 0°; C3-C4-C6-C7 115°; C4-C6-C7-N8 -179°; C6-C7-N8-H15 -70°, 2.80
4: C3-C4-O5-H10 -2°; C3-C4-C6-C7 -15°; C4-C6-C7-N8 68°; C6-C7-N8-H15 179°, 2.98
5: C3-C4-O5-H10 1°; C3-C4-C6-C7 16°; C4-C6-C7-N8 67°; C6-C7-N8-H15 -53°, 3.36

16
N#C/C=C(\O)CCN conformer 1, 0.00 kcal/mol
N -4.247 0.861 0.089
C -3.249 0.370 -0.236
C -2.042 -0.248 -0.666
C -0.892 -0.127 0.022
O -0.841 0.593 1.150
C 0.376 -0.802 -0.414
C 1.583 0.131 -0.382
N 1.868 0.510 1.011
H -2.071 -0.840 -1.566
H 0.102 0.683 1.406
H 0.240 -1.207 -1.415
H 0.571 -1.646 0.255
H 2.432 -0.351 -0.871
H 1.356 1.042 -0.935
H 2.506 1.292 1.051
H 2.307 -0.259 1.502

16
N#C/C=C(\O)CCN conformer 2, 1.91 kcal/mol
N 1.883 2.849 1.951
C 1.040 2.079 1.738
C 0.041 1.146 1.351
C -0.132 0.875 0.041
O 0.604 1.442 -0.934
C -1.118 -0.110 -0.485
C -0.427 -1.351 -1.046
N 0.232 -2.079 0.033
H -0.561 0.661 2.099
H 1.241 2.058 -0.548
H -1.693 0.374 -1.275
H -1.792 -0.406 0.316
H 0.245 -1.049 -1.855
H -1.189 -2.000 -1.474
H 0.618 -2.947 -0.312
H 1.008 -1.542 0.400

16
N#C/C=C(\O)CCN conformer 3, 2.80 kcal/mol
N 4.145 0.296 0.988
C 3.217 -0.023 0.369
C 2.015 -0.326 -0.326
C 0.899 0.379 -0.048
O 0.860 1.370 0.862
C -0.421 0.136 -0.692
C -1.464 -0.362 0.304
N -2.719 -0.602 -0.401
H 2.006 -1.109 -1.064
H 1.731 1.482 1.263
H -0.313 -0.592 -1.494
H -0.765 1.074 -1.133
H -1.545 0.353 1.127
H -1.127 -1.310 0.725
H -3.129 0.276 -0.694
H -3.390 -1.041 0.214

16
N#C/C=C(\O)CCN conformer 4, 2.98 kcal/mol
N -3.599 -1.649 0.478
C -2.564 -1.244 0.144
C -1.281 -0.707 -0.149
C -0.600 -0.090 0.835
O -1.079 0.055 2.088
C 0.764 0.509 0.711
C 1.565 0.120 -0.520
N 0.980 0.676 -1.739
H -0.886 -0.743 -1.149
H -1.970 -0.316 2.139
H 1.316 0.218 1.606
H 0.662 1.597 0.765
H 2.599 0.436 -0.355
H 1.573 -0.966 -0.615
H 1.535 0.417 -2.543
H 0.985 1.687 -1.698